Calculated electron affinities of radicals (gas phase, 298.15 K, ±0.4 kcal/mol):

radical	anion	electron affinity (kcal/mol)
NCC=CCC[O]	NCC=CCC[O-]	52.1
[NH]CC=CCN	[NH-]CC=CCN	22.4
NCC=CC[O]	NCC=CC[O-]	46.8
[NH]CC=CCS	[NH-]CC=CCS	24.9
NCC=CC[S]	NCC=CC[S-]	52.3
NCC=CP([O])(=O)O	NCC=CP(=O)([O-])O	96.4
[NH]CCC=CBr	[NH-]CCC=CBr	25.0
NCCC=CC([O])=O	NCCC=CC(=O)[O-]	82.9
[NH]CCC=CC(F)(F)F	[NH-]CCC=CC(F)(F)F	26.9